Bonds broken and formed (calculated, isolated molecules, 298.15 K, bond dissociation enthalpies in kJ/mol, from a machine-learned potential, ±2 kJ/mol):

CC(=O)NC1CCCC(C#N)N1 + [H][H] -> CC(=O)NC1CCCCN1 + C#N: ΔH -3.1 kJ/mol
  broken: C-C in CC(=O)NC1CCCC(C#N)N1 480.5, H-H in [H][H] 435.4
  formed: C-H in CC(=O)NC1CCCCN1 390.7, C-H in C#N 528.3

CC(=O)NC1CCCC(CO)N1 + ClCl -> OCCl + CC(=O)NC1CCCC(Cl)N1: ΔH -109.2 kJ/mol
  broken: C-C in CC(=O)NC1CCCC(CO)N1 348.7, Cl-Cl in ClCl 242.0
  formed: C-Cl in OCCl 348.1, C-Cl in CC(=O)NC1CCCC(Cl)N1 351.8